# Vibrations (calculated, isolated molecules, harmonic)

## CC[Si@](C)(CF)[C@@H]1CCCC[C@@](Oc2cncc(C)c2)(C(=O)O)N1, C17H27FN2O3Si

Vibrational wavenumbers, cm⁻¹: 8, 21, 33, 40, 48, 52, 56, 68, 78, 95, 109, 124, 132, 142, 147, 169, 182, 189, 208, 218, 231, 251, 262, 279, 284, 295, 315, 324, 358, 366, 394, 408, 453, 467, 475, 488, 521, 538, 594, 613, 619, 659, 677, 686, 693, 712, 715, 731, 752, 763, 780, 781, 808, 822, 830, 840, 862, 897, 925, 932, 944, 956, 964, 976, 978, 985, 998, 1013, 1020, 1038, 1043, 1048, 1066, 1068, 1106, 1113, 1148, 1170, 1181, 1194, 1208, 1244, 1248, 1253, 1254, 1265, 1273, 1276, 1293, 1300, 1305, 1315, 1324, 1341, 1353, 1379, 1387, 1392, 1398, 1406, 1420, 1422, 1456, 1458, 1463, 1464, 1475, 1478, 1478, 1484, 1491, 1495, 1498, 1506, 1510, 1517, 1543, 1619, 1645, 1820, 2989, 3008, 3016, 3019, 3030, 3035, 3040, 3040, 3042, 3055, 3058, 3060, 3070, 3092, 3098, 3103, 3106, 3109, 3109, 3114, 3116, 3131, 3163, 3182, 3205, 3502, 3700
Zero-point energy: 267.6 kcal/mol
Entropy at 298.15 K (vibrations below 60 cm^-1 counted as 60): 736.2 J/(mol K)
Rotational constants (GHz): 0.374, 0.142, 0.137

## NNc1ccc(C(=O)N[C@H]2CCN[C@H]3C[C@@H]3C2)nc1Cl, C13H18ClN5O

Vibrational wavenumbers, cm⁻¹: 14, 26, 44, 56, 89, 114, 138, 166, 182, 195, 207, 222, 252, 270, 324, 337, 346, 357, 365, 394, 414, 454, 465, 472, 484, 514, 556, 571, 590, 608, 654, 658, 732, 739, 760, 773, 796, 814, 838, 851, 881, 892, 901, 927, 932, 948, 985, 996, 1000, 1027, 1043, 1059, 1080, 1082, 1115, 1133, 1135, 1142, 1161, 1170, 1189, 1212, 1235, 1263, 1270, 1274, 1282, 1305, 1322, 1324, 1354, 1370, 1375, 1391, 1394, 1399, 1413, 1456, 1462, 1467, 1480, 1498, 1505, 1527, 1532, 1568, 1612, 1635, 1693, 1731, 3020, 3035, 3040, 3075, 3077, 3079, 3087, 3093, 3138, 3141, 3219, 3232, 3236, 3484, 3545, 3561, 3595, 3610
Zero-point energy: 197.7 kcal/mol
Entropy at 298.15 K (vibrations below 60 cm^-1 counted as 60): 575.7 J/(mol K)
Rotational constants (GHz): 0.606, 0.147, 0.129

## NNc1ccc(C(=O)N[C@H]2CCN[C@@H]3C[C@H]3C2)nc1Cl, C13H18ClN5O

Vibrational wavenumbers, cm⁻¹: 23, 26, 40, 68, 92, 108, 139, 166, 178, 197, 207, 229, 255, 270, 320, 335, 342, 352, 374, 385, 407, 423, 449, 467, 475, 509, 553, 564, 584, 602, 608, 655, 735, 748, 768, 772, 797, 820, 834, 855, 877, 882, 910, 927, 946, 962, 980, 1000, 1020, 1041, 1059, 1060, 1082, 1104, 1122, 1135, 1136, 1150, 1157, 1162, 1194, 1210, 1236, 1256, 1276, 1279, 1298, 1306, 1312, 1325, 1347, 1365, 1382, 1387, 1397, 1403, 1406, 1456, 1462, 1467, 1482, 1501, 1505, 1528, 1532, 1568, 1612, 1635, 1693, 1728, 3021, 3025, 3032, 3043, 3076, 3080, 3085, 3089, 3141, 3142, 3220, 3232, 3237, 3485, 3544, 3569, 3594, 3604
Zero-point energy: 197.6 kcal/mol
Entropy at 298.15 K (vibrations below 60 cm^-1 counted as 60): 576.7 J/(mol K)
Rotational constants (GHz): 0.773, 0.119, 0.107

## C[C@H]1CC(=O)N(CO)C1, C6H11NO2

Vibrational wavenumbers, cm⁻¹: 56, 85, 126, 179, 235, 267, 313, 419, 424, 476, 510, 577, 604, 713, 799, 867, 907, 950, 973, 982, 1058, 1093, 1098, 1130, 1187, 1194, 1225, 1254, 1273, 1292, 1350, 1361, 1390, 1412, 1421, 1430, 1459, 1472, 1504, 1506, 1508, 1536, 1762, 3008, 3033, 3043, 3053, 3075, 3093, 3108, 3116, 3130, 3143, 3803
Zero-point energy: 108.6 kcal/mol
Entropy at 298.15 K (vibrations below 60 cm^-1 counted as 60): 392.0 J/(mol K)
Rotational constants (GHz): 2.934, 1.181, 0.941

## NCN1C[C@H](N)CC1=O, C5H11N3O

Vibrational wavenumbers, cm⁻¹: 48, 84, 119, 160, 262, 270, 364, 381, 390, 466, 515, 583, 669, 697, 809, 851, 861, 885, 893, 929, 978, 1046, 1066, 1104, 1124, 1175, 1177, 1214, 1258, 1279, 1294, 1343, 1349, 1392, 1417, 1423, 1455, 1464, 1489, 1532, 1659, 1664, 1766, 3005, 3051, 3080, 3099, 3103, 3128, 3142, 3485, 3513, 3573, 3605
Zero-point energy: 109.6 kcal/mol
Entropy at 298.15 K (vibrations below 60 cm^-1 counted as 60): 392.9 J/(mol K)
Rotational constants (GHz): 2.766, 1.263, 1.014

## O=S(=O)(Nc1cnccn1)[C@H]1CC[C@H]2CCCC[C@H]2C1, C14H21N3O2S

Vibrational wavenumbers, cm⁻¹: 22, 28, 37, 46, 104, 143, 146, 165, 201, 231, 259, 263, 293, 306, 327, 344, 365, 390, 413, 425, 450, 471, 518, 540, 544, 558, 592, 610, 631, 638, 688, 730, 759, 773, 818, 843, 863, 864, 870, 888, 899, 920, 931, 960, 964, 986, 995, 1007, 1012, 1028, 1028, 1066, 1083, 1085, 1102, 1124, 1125, 1146, 1160, 1178, 1179, 1192, 1207, 1210, 1236, 1269, 1272, 1280, 1294, 1304, 1319, 1323, 1329, 1338, 1352, 1370, 1374, 1375, 1382, 1386, 1392, 1399, 1405, 1419, 1432, 1454, 1486, 1490, 1497, 1500, 1505, 1508, 1514, 1516, 1586, 1626, 3000, 3010, 3015, 3018, 3022, 3024, 3039, 3044, 3048, 3057, 3062, 3065, 3077, 3080, 3088, 3092, 3100, 3186, 3204, 3218, 3558
Zero-point energy: 219.7 kcal/mol
Entropy at 298.15 K (vibrations below 60 cm^-1 counted as 60): 555.5 J/(mol K)
Rotational constants (GHz): 0.534, 0.208, 0.172